**Conformers (calculated, gas phase, atoms numbered as in the SMILES, hydrogens last, from a machine-learned potential, ±0.4 kJ/mol)**

**C#CCC(=O)/C(Cl)=C\C=C**

{"conformer": "1", "shape": "C2-C3-C4-O5 119°; C3-C4-C6-Cl7 -26°; C6-C8-C9-C10 -180°", "energy_above_the_lowest_kj_per_mol": 0.0}
{"conformer": "2", "shape": "C2-C3-C4-O5 1°; C3-C4-C6-Cl7 -1°; C6-C8-C9-C10 -180°", "energy_above_the_lowest_kj_per_mol": 0.6}
{"conformer": "3", "shape": "C2-C3-C4-O5 -144°; C3-C4-C6-Cl7 -122°; C6-C8-C9-C10 44°", "energy_above_the_lowest_kj_per_mol": 24.0}

**CO/C(C)=C\NC(C)=O**

{"conformer": "1", "shape": "C1-O2-C3-C4 -42°; C3-C5-N6-C7 -178°; C5-N6-C7-C8 179°", "energy_above_the_lowest_kj_per_mol": 0.0}
{"conformer": "2", "shape": "C1-O2-C3-C4 -45°; C3-C5-N6-C7 -176°; C5-N6-C7-C8 -2°", "energy_above_the_lowest_kj_per_mol": 8.9}

**O=C1C=CC[C@H](c2ccncc2)C1**

{"conformer": "1", "shape": "C5-C6-C7-C8 -65°", "energy_above_the_lowest_kj_per_mol": 0.0}
{"conformer": "2", "shape": "C5-C6-C7-C8 -116°", "energy_above_the_lowest_kj_per_mol": 3.9}
{"conformer": "3", "shape": "C5-C6-C7-C8 -13°", "energy_above_the_lowest_kj_per_mol": 6.7}

**CN([C@H]1CC[C@H]2CCCCCC[C@H]21)[C@H]1c2c[nH]c(O)c2[C@H]1O**

{"conformer": "1", "shape": "C1-N2-C3-C4 47°; C1-N2-C14-C15 178°; N17-C18-O19-H48 169°; C20-C21-O22-H50 76°; hydrogen bond O22-H···N2 2.12 Å", "energy_above_the_lowest_kj_per_mol": 0.0}
{"conformer": "2", "shape": "C1-N2-C3-C4 179°; C1-N2-C14-C15 37°; N17-C18-O19-H48 171°; C20-C21-O22-H50 84°; hydrogen bond O22-H···N2 2.07 Å", "energy_above_the_lowest_kj_per_mol": 8.5}
{"conformer": "3", "shape": "C1-N2-C3-C4 178°; C1-N2-C14-C15 37°; N17-C18-O19-H48 171°; C20-C21-O22-H50 84°; hydrogen bond O22-H···N2 2.06 Å", "energy_above_the_lowest_kj_per_mol": 15.6}
{"conformer": "4", "shape": "C1-N2-C3-C4 -16°; C1-N2-C14-C15 178°; N17-C18-O19-H48 170°; C20-C21-O22-H50 74°; hydrogen bond O22-H···N2 2.12 Å", "energy_above_the_lowest_kj_per_mol": 20.7}

**CN([C@H]1CC[C@H]2CCCCCC[C@@H]21)[C@H]1c2c[nH]c(O)c2[C@H]1O**

{"conformer": "1", "shape": "C1-N2-C3-C4 38°; C1-N2-C14-C15 157°; N17-C18-O19-H48 171°; C20-C21-O22-H50 91°; hydrogen bond O22-H···N2 1.95 Å", "energy_above_the_lowest_kj_per_mol": 0.0}
{"conformer": "2", "shape": "C1-N2-C3-C4 72°; C1-N2-C14-C15 26°; N17-C18-O19-H48 170°; C20-C21-O22-H50 88°; hydrogen bond O22-H···N2 2.01 Å", "energy_above_the_lowest_kj_per_mol": 2.2}
{"conformer": "3", "shape": "C1-N2-C3-C4 -67°; C1-N2-C14-C15 176°; N17-C18-O19-H48 171°; C20-C21-O22-H50 74°; hydrogen bond O22-H···N2 2.12 Å", "energy_above_the_lowest_kj_per_mol": 4.2}
{"conformer": "4", "shape": "C1-N2-C3-C4 71°; C1-N2-C14-C15 24°; N17-C18-O19-H48 168°; C20-C21-O22-H50 89°; hydrogen bond O22-H···N2 2.00 Å", "energy_above_the_lowest_kj_per_mol": 4.9}
{"conformer": "5", "shape": "C1-N2-C3-C4 -58°; C1-N2-C14-C15 52°; N17-C18-O19-H48 169°; C20-C21-O22-H50 72°; hydrogen bond O22-H···N2 2.17 Å", "energy_above_the_lowest_kj_per_mol": 9.8}

**C=CCN(C/C=N/O)[C@H](C)[C@](CO)(c1ccc(N)cc1)[C@@H](S)NO**

{"conformer": "1", "shape": "C1-C2-C3-N4 -7°; C2-C3-N4-C5 -76°; C3-N4-C5-C6 160°; N4-C5-C6-N7 -92°; C6-N7-O8-H33 177°; hydrogen bond O24-H···O13 1.83 Å", "energy_above_the_lowest_kj_per_mol": 0.0}
{"conformer": "2", "shape": "C1-C2-C3-N4 -117°; C2-C3-N4-C5 54°; C3-N4-C5-C6 -88°; N4-C5-C6-N7 -106°; C6-N7-O8-H33 178°; hydrogen bond N23-H···O13 2.00 Å", "energy_above_the_lowest_kj_per_mol": 16.3}
{"conformer": "3", "shape": "C1-C2-C3-N4 137°; C2-C3-N4-C5 71°; C3-N4-C5-C6 142°; N4-C5-C6-N7 -8°; C6-N7-O8-H33 179°; hydrogen bond O13-H···N4 1.97 Å; hydrogen bond N23-H···O13 2.07 Å", "energy_above_the_lowest_kj_per_mol": 21.3}
{"conformer": "4", "shape": "C1-C2-C3-N4 -115°; C2-C3-N4-C5 153°; C3-N4-C5-C6 48°; N4-C5-C6-N7 -109°; C6-N7-O8-H33 -180°", "energy_above_the_lowest_kj_per_mol": 27.0}
{"conformer": "5", "shape": "C1-C2-C3-N4 -16°; C2-C3-N4-C5 163°; C3-N4-C5-C6 -87°; N4-C5-C6-N7 -121°; C6-N7-O8-H33 178°", "energy_above_the_lowest_kj_per_mol": 34.1}